Tautomeric equilibria, calculated (isolated molecules, 298.15 K, ±0.4 kcal/mol)

| tautomer A | tautomer B | ΔH (A to B) (kcal/mol) | ΔG (A to B) (kcal/mol) |
| --- | --- | --- | --- |
| CC(=O)OCC(N)(O)S | C=C(O)OCC(N)(O)S | 27.0 | 26.8 |
| CC(=O)CC1OC1C#N | C=C(O)CC1OC1C#N | 11.5 | 12.1 |
| CC(=O)CC1OC1C#N | CC(O)=CC1OC1C#N | 7.3 | 8.1 |
| CC(=O)CC=CCC#N | CC(=O)C=CCCC#N | -2.4 | -1.7 |
| CC(=O)CC=CCC#N | C=C(O)C=CCCC#N | 7.8 | 9.0 |
| CC(=O)CC=CCC#N | C=C(O)CC=CCC#N | 11.2 | 12.1 |
| CC(=O)CC=CCC#N | CC(O)=CC=CCC#N | 4.7 | 5.5 |
| CC1CCN(F)C(=O)C1 | CC1C=C(O)N(F)CC1 | 14.8 | 14.7 |
| O=C(C=CCO)C1CO1 | OCC=CC(O)=C1CO1 | 18.9 | 18.7 |